## Acidities of C#CCNS(=O)(=O)CC, calculated (isolated molecules, 298.15 K, from a machine-learned potential, ±2 kJ/mol)

ion formed: atom, deprotonation enthalpy (kJ/mol)
- C#CC[N-]S(=O)(=O)CC: N, 1434.0
- [C-]#CCNS(=O)(=O)CC: C, 1514.2
- C#CCNS(=O)(=O)[CH-]C: C, 1535.2